## Effects of one substituent (calculated, gas phase, 298.15 K, ±0.5 kcal/mol)

### Bond dissociation enthalpy

substituent	molecule	product	bond dissociation enthalpy (kcal/mol)
isopropenyl	C=C(C)COC(=O)OCc1ccc(C#N)cc1	C=C(C)CO[C]=O + N#Cc1ccc(C[O])cc1	102.1
H	COC(=O)OCc1ccc(C#N)cc1	CO[C]=O + N#Cc1ccc(C[O])cc1	102.3
oxiranyl	N#Cc1ccc(COC(=O)OCC2CO2)cc1	N#Cc1ccc(C[O])cc1 + O=[C]OCC1CO1	102.3
methylsulfinyl	CS(=O)COC(=O)OCc1ccc(C#N)cc1	CS(=O)CO[C]=O + N#Cc1ccc(C[O])cc1	102.4
fluoromethyl	N#Cc1ccc(COC(=O)OCCF)cc1	N#Cc1ccc(C[O])cc1 + O=[C]OCCF	102.7
methoxycarbonyl	COC(=O)COC(=O)OCc1ccc(C#N)cc1	COC(=O)CO[C]=O + N#Cc1ccc(C[O])cc1	103.7

substituent	molecule	product	bond dissociation enthalpy (kcal/mol)
vinyl	C=CC1CCN(C)CC1	C=C[C]1CCN(C)CC1 + [H]	84.0
formyl	CN1CCC(C=O)CC1	CN1CC[C](C=O)CC1 + [H]	86.8
ethynyl	C#CC1CCN(C)CC1	C#C[C]1CCN(C)CC1 + [H]	87.5
methoxycarbonyl	COC(=O)C1CCN(C)CC1	COC(=O)[C]1CCN(C)CC1 + [H]	87.8
phenyl	CN1CCC(c2ccccc2)CC1	CN1CC[C](c2ccccc2)CC1 + [H]	88.6
acetyl	CC(=O)C1CCN(C)CC1	CC(=O)[C]1CCN(C)CC1 + [H]	88.8
cyano	CN1CCC(C#N)CC1	CN1CC[C](C#N)CC1 + [H]	90.7
carboxy	CN1CCC(C(=O)O)CC1	CN1CC[C](C(=O)O)CC1 + [H]	90.8
dimethylamino	CN1CCC(N(C)C)CC1	CN1CC[C](N(C)C)CC1 + [H]	91.9
carbamoyl	CN1CCC(C(N)=O)CC1	CN1CC[C](C(N)=O)CC1 + [H]	92.4
methylthio	CSC1CCN(C)CC1	CS[C]1CCN(C)CC1 + [H]	92.7
amino	CN1CCC(N)CC1	CN1CC[C](N)CC1 + [H]	92.7
mercapto	CN1CCC(S)CC1	CN1CC[C](S)CC1 + [H]	93.5
hydroxy	CN1CCC(O)CC1	CN1CC[C](O)CC1 + [H]	94.3
methoxy	COC1CCN(C)CC1	CO[C]1CCN(C)CC1 + [H]	95.2
acetamido	CC(=O)NC1CCN(C)CC1	CC(=O)N[C]1CCN(C)CC1 + [H]	95.3
chloro	CN1CCC(Cl)CC1	CN1CC[C](Cl)CC1 + [H]	96.7
isopropyl	CC(C)C1CCN(C)CC1	CC(C)[C]1CCN(C)CC1 + [H]	97.4
methylsulfonyl	CN1CCC(S(C)(=O)=O)CC1	CN1CC[C](S(C)(=O)=O)CC1 + [H]	97.4
methyl	CC1CCN(C)CC1	C[C]1CCN(C)CC1 + [H]	97.4
tert-butyl	CN1CCC(C(C)(C)C)CC1	CN1CC[C](C(C)(C)C)CC1 + [H]	97.4
ethyl	CCC1CCN(C)CC1	CC[C]1CCN(C)CC1 + [H]	97.6
bromo	CN1CCC(Br)CC1	CN1CC[C](Br)CC1 + [H]	97.7
hydroxymethyl	CN1CCC(CO)CC1	CN1CC[C](CO)CC1 + [H]	97.8
aminomethyl	CN1CCC(CN)CC1	CN1CC[C](CN)CC1 + [H]	97.8
benzyl	CN1CCC(Cc2ccccc2)CC1	CN1CC[C](Cc2ccccc2)CC1 + [H]	97.9
H	CN1CCCCC1	CN1CC[CH]CC1 + [H]	99.2
acetoxy	CC(=O)OC1CCN(C)CC1	CC(=O)O[C]1CCN(C)CC1 + [H]	99.6
fluoro	CN1CCC(F)CC1	CN1CC[C](F)CC1 + [H]	99.7
trifluoromethyl	CN1CCC(C(F)(F)F)CC1	CN1CC[C](C(F)(F)F)CC1 + [H]	99.8

### Deprotonation enthalpy

substituent	molecule	product	deprotonation enthalpy (kcal/mol)
hydroxy	O=[N+]([O-])CC(O)O	O=[N+]([O-])CC([O-])O	348.2
carbamoyl	NC(=O)C(O)C[N+](=O)[O-]	NC(=O)C([O-])C[N+](=O)[O-]	348.5
methoxy	COC(O)C[N+](=O)[O-]	COC([O-])C[N+](=O)[O-]	350.0
benzyl	O=[N+]([O-])CC(O)Cc1ccccc1	O=[N+]([O-])CC([O-])Cc1ccccc1	354.3
propargyl	C#CCC(O)C[N+](=O)[O-]	C#CCC([O-])C[N+](=O)[O-]	355.8
allyl	C=CCC(O)C[N+](=O)[O-]	C=CCC([O-])C[N+](=O)[O-]	355.9
methoxymethyl	COCC(O)C[N+](=O)[O-]	COCC([O-])C[N+](=O)[O-]	357.2
trimethylsilyl	C[Si](C)(C)C(O)C[N+](=O)[O-]	C[Si](C)(C)C([O-])C[N+](=O)[O-]	358.1
H	O=[N+]([O-])CCO	O=[N+]([O-])CC[O-]	360.7